## Conformers (computed, isolated molecules, atoms numbered as in the SMILES, hydrogens last, machine-learned potential, ±0.4 kJ/mol)

### C1CCS[C@H](O[C@H]2CCC[C@@H]3CCC[C@H]32)NC1

{"conformer": "1", "shape": "S4-C5-O6-C7 73°; C5-O6-C7-C8 90°; O6 on C7 axial; C12 on C11 equatorial; C14 on C15 equatorial", "delta_e_kj_per_mol": 0.0}
{"conformer": "2", "shape": "S4-C5-O6-C7 69°; C5-O6-C7-C8 90°; O6 on C7 axial; C12 on C11 equatorial; C14 on C15 equatorial", "delta_e_kj_per_mol": 10.7}
{"conformer": "3", "shape": "S4-C5-O6-C7 -63°; C5-O6-C7-C8 112°; O6 on C7 axial; C12 on C11 equatorial; C14 on C15 equatorial", "delta_e_kj_per_mol": 12.2}

### C1CCS[C@H](O[C@@H]2CCC[C@H]3CCC[C@H]32)NC1

{"conformer": "1", "shape": "S4-C5-O6-C7 67°; C5-O6-C7-C8 -119°; O6 on C7 equatorial; C12 on C11 axial; C14 on C15 equatorial", "delta_e_kj_per_mol": 0.0}
{"conformer": "2", "shape": "S4-C5-O6-C7 155°; C5-O6-C7-C8 -86°; O6 on C7 axial; C12 on C11 equatorial; C14 on C15 axial", "delta_e_kj_per_mol": 5.5}
{"conformer": "3", "shape": "S4-C5-O6-C7 106°; C5-O6-C7-C8 -74°; O6 on C7 equatorial; C12 on C11 axial; C14 on C15 equatorial", "delta_e_kj_per_mol": 6.0}
{"conformer": "4", "shape": "S4-C5-O6-C7 159°; C5-O6-C7-C8 -84°; O6 on C7 axial; C12 on C11 equatorial; C14 on C15 axial", "delta_e_kj_per_mol": 6.1}
{"conformer": "5", "shape": "S4-C5-O6-C7 -66°; C5-O6-C7-C8 -109°; O6 on C7 axial; C12 on C11 equatorial; C14 on C15 axial", "delta_e_kj_per_mol": 13.0}

### COc1ccc(CC(=O)C[C@H](O)C#N)cc1

{"conformer": "1", "shape": "C1-O2-C3-C4 -180°; C5-C6-C7-C8 68°; C6-C7-C8-O9 -125°; C7-C8-C10-C11 159°; C8-C10-C11-O12 61°; hydrogen bond O12-H···O9 1.98 Å", "delta_e_kj_per_mol": 0.0}
{"conformer": "2", "shape": "C1-O2-C3-C4 -179°; C5-C6-C7-C8 -106°; C6-C7-C8-O9 -124°; C7-C8-C10-C11 164°; C8-C10-C11-O12 61°; hydrogen bond O12-H···O9 2.00 Å", "delta_e_kj_per_mol": 0.2}
{"conformer": "3", "shape": "C1-O2-C3-C4 0°; C5-C6-C7-C8 -108°; C6-C7-C8-O9 -100°; C7-C8-C10-C11 -167°; C8-C10-C11-O12 -63°; hydrogen bond O12-H···O9 2.06 Å", "delta_e_kj_per_mol": 0.5}
{"conformer": "4", "shape": "C1-O2-C3-C4 179°; C5-C6-C7-C8 -110°; C6-C7-C8-O9 -104°; C7-C8-C10-C11 -168°; C8-C10-C11-O12 -64°; hydrogen bond O12-H···O9 2.07 Å", "delta_e_kj_per_mol": 0.8}
{"conformer": "5", "shape": "C1-O2-C3-C4 -180°; C5-C6-C7-C8 -71°; C6-C7-C8-O9 122°; C7-C8-C10-C11 -171°; C8-C10-C11-O12 -64°; hydrogen bond O12-H···O9 2.08 Å", "delta_e_kj_per_mol": 2.1}

### CC(C)(C)n1nnc(NN)n1

{"conformer": "1", "shape": "C1-C2-N5-N6 2°; N7-C8-N9-N10 -161°; C8-N9-N10-H22 30°", "delta_e_kj_per_mol": 0.0}
{"conformer": "2", "shape": "C1-C2-N5-N6 0°; N7-C8-N9-N10 -21°; C8-N9-N10-H22 -29°", "delta_e_kj_per_mol": 0.1}